Bonds broken and formed (computed, gas phase, 298.15 K, bond dissociation enthalpies in kJ/mol, from a machine-learned potential, ±2 kJ/mol):

COCC(C)CC(=O)O + hydrogen chloride, Cl → chloromethane, CCl + COCCCC(=O)O: ΔH 38 kJ/mol
  broken: C-C in COCC(C)CC(=O)O 377, Cl-H in hydrogen chloride, Cl 431
  formed: C-Cl in chloromethane, CCl 350, C-H in COCCCC(=O)O 420